Heats of reaction, computed (isolated molecules, 298.15 K, ±1.8 to 4 kJ/mol)

reaction	type	heat of reaction (kJ/mol)	ΔG (kJ/mol)
C=COC(=O)Cc1ccc(N)cc1 + Cl → CC(Cl)OC(=O)Cc1ccc(N)cc1	addition of hydrogen chloride to the C=C bond	-74	-27
C=COC(=O)Cc1ccc(N)cc1 + [H][H] → CCOC(=O)Cc1ccc(N)cc1	hydrogenation of the C=C bond	-129	-91
CC(=O)C=CC(=O)CC(=O)O + [H][H] → CC(=O)CCC(=O)CC(=O)O	hydrogenation of the C=C bond	-134	-96
CC(=O)C=CC(=O)CC(=O)O + BrBr → CC(=O)C(Br)C(Br)C(=O)CC(=O)O	addition of bromine to the C=C bond	-101	-52
[N-]=[N+]=NC(=O)c1cccc(CCO)c1 → [N-]=[N+]=NC(=O)c1cccc(CC=O)c1 + [H][H]	loss of hydrogen from the alcohol	78	40
[N-]=[N+]=NC(=O)c1cccc(CCO)c1 + ClCl → [N-]=[N+]=NC(=O)c1cc(Cl)cc(CCO)c1 + Cl	chlorination of the aromatic ring	-120	-118
COCc1ccnc(C2CCC2)n1 + ClCl → COCc1cc(Cl)nc(C2CCC2)n1 + Cl	chlorination of the aromatic ring	-132	-130
CCC(C)(C)SC + OO → CCC(C)(C)S(C)=O + O	oxidation of the sulfur atom with hydrogen peroxide	-219	-213
CCC(C)(C)SC + C → CCC + CSC(C)C	exchange of groups with methane	19	10
COC(C)(F)OC + ClCl → COC(C)(F)OCCl + Cl	chlorination of a saturated carbon	-123	-121
COC(C)(F)OC + C → CC + COC(F)OC	exchange of groups with methane	35	30
NNc1ccnc(Oc2ccccc2)c1 + O[N+](=O)[O-] → NNc1cc(Oc2ccccc2)ncc1[N+](=O)[O-] + O	nitration of the aromatic ring with nitric acid	-129	-125
NNc1ccnc(Oc2ccccc2)c1 + O[N+](=O)[O-] → NNc1ccnc(Oc2ccccc2)c1[N+](=O)[O-] + O	nitration of the aromatic ring with nitric acid	-104	-98
NC1C=C1 + BrBr → NC1C(Br)C1Br	addition of bromine to the C=C bond	-194	-147
NC1C=C1 + ClCl → NC1(Cl)C=C1 + Cl	chlorination of a saturated carbon	-146	-144